# Calculated electron affinities of radicals (gas phase, 298.15 K, ±2 kJ/mol)

{"radical": "[CH2]C(=O)N=CC(C)C", "anion": "[CH2-]C(=O)N=CC(C)C", "electron_affinity_kj_per_mol": 195.1}
{"radical": "C=CCC=CC(=O)[CH]CC", "anion": "C=CCC=CC(=O)[CH-]CC", "electron_affinity_kj_per_mol": 185.6}
{"radical": "N#Cc1nncn1C(=O)[C](C(=O)O)C(=O)C1CCc2[nH]nnc2C1", "anion": "N#Cc1nncn1C(=O)[C-](C(=O)O)C(=O)C1CCc2[nH]nnc2C1", "electron_affinity_kj_per_mol": 430.3}
{"radical": "N#Cc1nncn1C(=O)C(C([O])=O)C(=O)C1CCc2[nH]nnc2C1", "anion": "N#Cc1nncn1C(=O)C(C(=O)[O-])C(=O)C1CCc2[nH]nnc2C1", "electron_affinity_kj_per_mol": 501.7}
{"radical": "N#Cc1nncn1C(=O)C(C(=O)O)C(=O)[C]1CCc2[nH]nnc2C1", "anion": "N#Cc1nncn1C(=O)C(C(=O)O)C(=O)[C-]1CCc2[nH]nnc2C1", "electron_affinity_kj_per_mol": 277.3}
{"radical": "N#Cc1nncn1C(=O)C(C(=O)O)C(=O)C1CCC2=C(C1)N=N[N]2", "anion": "N#Cc1nncn1C(=O)C(C(=O)O)C(=O)C1CCc2[n-]nnc2C1", "electron_affinity_kj_per_mol": 378.0}
{"radical": "COCC(OC(F)(F)F)(Sc1nc(F)ns1)B([O])OC(=O)OC", "anion": "COCC(OC(F)(F)F)(Sc1nc(F)ns1)B([O-])OC(=O)OC", "electron_affinity_kj_per_mol": 426.5}
{"radical": "[CH2]C(=O)CC#CCC(F)(F)F", "anion": "[CH2-]C(=O)CC#CCC(F)(F)F", "electron_affinity_kj_per_mol": 208.5}
{"radical": "CC(=O)[CH]C#CCC(F)(F)F", "anion": "CC(=O)[CH-]C#CCC(F)(F)F", "electron_affinity_kj_per_mol": 220.2}
{"radical": "C=Cc1ccc2c(c1)[N]C(C(C)C)=N2", "anion": "C=Cc1ccc2nc(C(C)C)[n-]c2c1", "electron_affinity_kj_per_mol": 297.8}
{"radical": "CS[CH]C(=O)NCc1ccccc1", "anion": "CS[CH-]C(=O)NCc1ccccc1", "electron_affinity_kj_per_mol": 182.6}
{"radical": "CSCC(=O)[N]Cc1ccccc1", "anion": "CSCC(=O)[N-]Cc1ccccc1", "electron_affinity_kj_per_mol": 290.1}
{"radical": "COC(=O)[CH]NC(=O)c1cccc(CO)c1", "anion": "COC(=O)[CH-]NC(=O)c1cccc(CO)c1", "electron_affinity_kj_per_mol": 179.9}
{"radical": "COC(=O)C[N]C(=O)c1cccc(CO)c1", "anion": "COC(=O)C[N-]C(=O)c1cccc(CO)c1", "electron_affinity_kj_per_mol": 323.9}
{"radical": "COC(=O)CNC(=O)c1cccc(C[O])c1", "anion": "COC(=O)CNC(=O)c1cccc(C[O-])c1", "electron_affinity_kj_per_mol": 234.1}
{"radical": "COCC[C](C)C(N)=O", "anion": "COCC[C-](C)C(N)=O", "electron_affinity_kj_per_mol": 124.0}
{"radical": "COCCC(C)C([NH])=O", "anion": "COCCC(C)C([NH-])=O", "electron_affinity_kj_per_mol": 283.1}
{"radical": "C=C[N]C(C=C)P(C)C", "anion": "C=C[N-]C(C=C)P(C)C", "electron_affinity_kj_per_mol": 148.6}
{"radical": "CN(C)COC(=O)[C](O)Cc1ccccc1", "anion": "CN(C)COC(=O)[C-](O)Cc1ccccc1", "electron_affinity_kj_per_mol": 128.3}
{"radical": "CN(C)COC(=O)C([O])Cc1ccccc1", "anion": "CN(C)COC(=O)C([O-])Cc1ccccc1", "electron_affinity_kj_per_mol": 257.0}
{"radical": "CC(C)(C)c1ccncc1[O]", "anion": "CC(C)(C)c1ccncc1[O-]", "electron_affinity_kj_per_mol": 249.3}